Electron affinities of radicals (calculated, isolated molecules, 298.15 K, machine-learned potential, ±0.019 eV):

radical	anion	electron affinity (eV)
[CH2]S(=O)(=O)C=NN	[CH2-]S(=O)(=O)C=NN	2.611
CS(=O)(=O)C=N[NH]	CS(=O)(=O)C=N[NH-]	2.638